**Computed bond dissociation enthalpies of O=CCNc1cccc(Cl)c1 (gas phase, 298.15 K, ±0.5 kcal/mol)**

bond: radicals formed | bond dissociation enthalpy (kcal/mol)
- C-C: [CH]=O + [CH2]Nc1cccc(Cl)c1 | 75.4
- C-N: [CH2]C=O + [NH]c1cccc(Cl)c1 | 67.7
- C-N: [NH]CC=O + Clc1c[c]ccc1 | 101.9
- C-Cl: O=CCNc1c[c]ccc1 + [Cl] | 97.1
- C-H: O=[C]CNc1cccc(Cl)c1 + [H] | 91.6
- C-H: O=C[CH]Nc1cccc(Cl)c1 + [H] | 74.9
- N-H: O=CC[N]c1cccc(Cl)c1 + [H] | 90.7
- C-H: O=CCNc1[c]ccc(Cl)c1 + [H] | 113.6
- C-H: O=CCNc1c[c]cc(Cl)c1 + [H] | 112.7
- C-H: O=CCNc1cc[c]c(Cl)c1 + [H] | 115.6
- C-H: O=CCNc1[c]c(Cl)ccc1 + [H] | 114.5